Heats of reaction, computed (isolated molecules, 298.15 K, ±0.5 to 1 kcal/mol)

reaction: type, reaction enthalpy (kcal/mol), Gibbs energy of reaction (kcal/mol)
- CCC1(COc2cn[nH]n2)CCCC2(C)CNCC21 + ClCl → CCC1(COc2n[nH]nc2Cl)CCCC2(C)CNCC21 + Cl: chlorination of the aromatic ring, -23.1, -22.2
- CCC1(COc2cn[nH]n2)CCCC2(C)CNCC21 + ClCl → CCC1(COc2cn[nH]n2)CCCC2(C)CNCC21Cl + Cl: chlorination of a saturated carbon, -29.8, -28.6
- CCC1(COc2cn[nH]n2)CCCC2(C)CNCC21 + ClCl → CCC1(COc2cn[nH]n2)CCCC2(C)C(Cl)NCC12 + Cl: chlorination of a saturated carbon, -34.6, -33.9
- CCC1(COc2cn[nH]n2)CCCC2(C)CNCC21 + C → CCC1(C)CCCC2(C)CNCC12 + COc1cn[nH]n1: exchange of groups with methane, 6.0, 3.3
- CCCNCC#N + C → C#N + CCCNCC: exchange of groups with methane, 8.5, 8.1
- CCCNCC#N + ClCl → CCCNC(Cl)C#N + Cl: chlorination of a saturated carbon, -28.4, -27.8
- CCCNCC#N + C → CC + CCNCC#N: exchange of groups with methane, 2.6, 1.9
- CCCNCC#N + ClCl → CCC(Cl)NCC#N + Cl: chlorination of a saturated carbon, -34.6, -33.6
- CP(C)C(CN)CBr + C → CCN + CP(C)CCBr: exchange of groups with methane, 3.7, 0.8
- CP(C)C(CN)CBr + Cl → CP(C)C(CN)CCl + Br: exchange of bromine for chlorine, 2.8, 2.8
- CP(C)C(CN)CBr + C → CC(CBr)P(C)C + CN: exchange of groups with methane, 4.6, 2.4
- CP(C)C(CN)CBr + N → CP(C)C(CN)CN + Br: exchange of bromine for amino, 6.5, 7.2